Ladder of single atoms of C and N, C9N8, computed

Start (Å):
C (-0.00, -0.01, 0.07); C (0.12, 1.29, 0.08); C (0.06, 2.47, 0.01); C (-0.06, 3.80, 0.01); C (-0.05, 5.15, -0.03); C (-0.03, 6.30, -0.07); C (-0.02, 7.41, -0.06); N (2.74, 0.02, 0.02); N (2.63, 1.23, -0.04); N (2.64, 2.50, -0.05); N (2.61, 3.73, 0.01); N (2.63, 5.04, -0.04); N (2.63, 6.28, -0.01); N (2.57, 7.57, 0.01); C (1.30, 1.51, 0.03); N (1.34, 3.93, 0.04); C (1.26, 6.43, -0.02)

Relaxed: C9N6 and N2
Energy released: 4256 kJ/mol, ±2%

Relaxed positions (Å):
C -2.05 1.59 1.69
C -1.29 2.75 1.36
C 0.04 2.52 0.94
C 1.22 3.02 0.53
C 1.40 4.42 0.37
C 1.56 5.61 0.24
C 1.75 6.96 0.10
N 1.46 -2.64 -2.69
N 1.08 -2.26 -3.65
N 2.23 -0.11 0.43
N 2.21 1.02 0.35
N 4.07 10.56 -0.60
N 3.13 9.96 -0.39
N 2.00 9.48 -0.15
C -0.71 1.35 1.26
N 2.35 2.25 0.21
C 1.94 8.14 -0.03

Heated to 2200 K, 1.5 ps at each temperature: C9N2 and 3 N2 (nitrogen)

Spiral of single atoms of H and O, H18O11

Start (Å):
H (-0.32, 0.53, 0.02); H (-1.08, -0.09, -0.07); O (-0.72, -0.95, 0.11); H (0.16, -1.39, 0.15); H (1.06, -1.17, -0.00); H (1.73, -0.53, -0.04); O (1.86, 0.34, 0.05); H (1.58, 1.29, -0.01); H (0.95, 1.99, 0.04); O (0.11, 2.28, -0.06); H (-0.86, 2.21, 0.06); O (-1.78, 1.81, -0.11); H (-2.44, 1.20, -0.01); H (-2.70, 0.20, 0.11); O (-2.73, -0.83, 0.05); H (-2.49, -1.67, -0.03); O (-1.91, -2.34, -0.02); H (-1.00, -2.92, -0.06); H (-0.26, -3.26, 0.08); H (0.84, -3.28, 0.12); O (1.70, -2.92, 0.05); O (2.52, -2.33, 0.06); O (3.23, -1.75, -0.06); H (3.53, -0.73, 0.10); H (3.59, 0.11, 0.02); H (3.66, 1.05, -0.03); O (3.30, 2.01, 0.10); O (2.78, 2.79, 0.02); H (2.16, 3.51, -0.05)

Relaxed: H2O3, 5 H2O (water), HO2, HO and 2 H2 (hydrogen)
Energy released: 1555 kcal/mol, ±2%

Heated to 2200 K, 1.5 ps at each temperature: 5 H2O, 2 HO2, 2 HO and 2 H2 (hydrogen)

Stick-man of single atoms of H, Na and O, Na7H3O8

Start (Å):
O 1.68 -0.05 0.00
O 0.97 1.58 0.00
Na -1.80 -0.06 0.03
H -0.89 -1.64 -0.04
Na 0.84 -1.61 -0.07
Na 0.10 -3.75 0.08
H -0.02 -5.51 -0.06
O -0.05 -7.38 -0.09
O -4.24 -1.20 -0.07
O -2.78 -2.10 -0.00
O 2.58 -2.95 0.07
H 4.42 -2.37 0.02
Na -3.14 -12.21 0.03
Na -2.16 -10.93 -0.06
Na -1.36 -9.61 0.05
Na 1.41 -9.54 -0.11
O 2.14 -10.91 0.02
O 3.03 -12.31 -0.08

Relaxed: Na7H3O8
Energy released: 3105 kJ/mol, ±2%

Heated to 2200 K, 1.5 ps at each temperature: Na7H3O6 and O2